## Computed geometry and vibrations (gas phase, Å, at the energy minimum)

### O=C1[C@H](CCl)CC[C@@H]1O, C6H9ClO2

18
C6H9ClO2
O 0.321 2.205 0.567
C 0.344 0.999 0.516
C 0.812 0.142 -0.655
C 0.175 0.687 -1.922
Cl 0.755 -0.197 -3.359
C 0.342 -1.273 -0.273
C -0.781 -1.057 0.755
C -0.248 0.102 1.585
O -1.190 0.765 2.375
H 1.895 0.217 -0.755
H 0.430 1.733 -2.060
H -0.907 0.580 -1.902
H 1.161 -1.827 0.185
H 0.015 -1.838 -1.143
H -1.705 -0.742 0.266
H -0.994 -1.942 1.348
H 0.591 -0.265 2.195
H -1.015 1.709 2.276

Frequencies (harmonic, cm-1): 46, 100, 150, 178, 245, 274, 346, 380, 414, 491, 587, 636, 669, 753, 807, 854, 892, 946, 982, 1006, 1065, 1080, 1133, 1142, 1186, 1210, 1234, 1261, 1280, 1312, 1320, 1344, 1359, 1389, 1418, 1492, 1502, 1514, 1796, 2960, 3055, 3066, 3078, 3090, 3123, 3134, 3160, 3749
Zero-point energy: 3.980 eV
Entropy at 298.15 K (vibrations below 60 cm^-1 counted as 60): 391.7 J/(mol K)
Rotational constants (GHz): 2.947, 0.779, 0.664

### FC(F)(F)O[SiH2]OCCc1ccccc1, C9H11F3O2Si

26
C9H11F3O2Si
F -3.117 3.027 2.798
C -2.018 2.519 2.262
F -0.998 3.313 2.599
F -1.789 1.330 2.852
O -2.150 2.406 0.948
Si -1.280 1.366 -0.034
O -1.881 -0.133 0.037
C -1.352 -1.208 0.803
C -0.529 -2.130 -0.087
C 0.651 -1.406 -0.669
C 0.566 -0.792 -1.918
C 1.623 -0.033 -2.412
C 2.782 0.119 -1.660
C 2.882 -0.499 -0.417
C 1.823 -1.254 0.073
H 0.117 1.412 0.416
H -1.532 1.907 -1.366
H -2.195 -1.745 1.236
H -0.733 -0.828 1.619
H -1.170 -2.513 -0.882
H -0.198 -2.978 0.515
H -0.336 -0.908 -2.505
H 1.540 0.437 -3.382
H 3.604 0.708 -2.040
H 3.784 -0.392 0.170
H 1.905 -1.728 1.043

Frequencies (harmonic, cm-1): 19, 20, 37, 46, 66, 101, 132, 150, 202, 248, 290, 358, 409, 412, 427, 458, 503, 538, 578, 621, 628, 637, 711, 714, 761, 767, 782, 783, 824, 862, 915, 925, 947, 963, 980, 989, 1007, 1018, 1019, 1050, 1054, 1110, 1155, 1174, 1192, 1199, 1220, 1234, 1245, 1295, 1335, 1343, 1361, 1373, 1416, 1482, 1489, 1521, 1534, 1632, 1654, 2291, 2343, 3032, 3048, 3098, 3107, 3168, 3175, 3188, 3196, 3208
Zero-point energy: 5.193 eV
Entropy at 298.15 K (vibrations below 60 cm^-1 counted as 60): 512.5 J/(mol K)
Rotational constants (GHz): 1.011, 0.285, 0.266